## Computed molecules in contact (gas phase, best geometry found, against the relaxed molecules far apart, machine-learned potential, ±0.1 kcal/mol)

pair: binding energy (kcal/mol)
[C-]#[N+]CCC#C with CC(N)=O: 8.1